Bond strengths (computed, isolated molecules, 298.15 K, ±0.02 eV)

N#CC(N)(CO)C(F)(F)F:

bond	radicals formed	bond dissociation enthalpy (eV)
C-F	N#CC(N)(CO)[C](F)F + fluorine atom ([F])	5.487
O-H	N#CC(N)(C[O])C(F)(F)F + hydrogen atom ([H])	4.662
N-H	N#CC([NH])(CO)C(F)(F)F + hydrogen atom ([H])	4.626
C-C	[C]#N + N[C](CO)C(F)(F)F	4.583
C-H	N#CC(N)([CH]O)C(F)(F)F + hydrogen atom ([H])	4.279
C-O	[CH2]C(N)(C#N)C(F)(F)F + hydroxyl radical ([OH])	4.205
C-N	N#C[C](CO)C(F)(F)F + amino radical ([NH2])	3.601
C-C	N#C[C](N)CO + F[C](F)F	3.396
C-C	N#C[C](N)C(F)(F)F + [CH2]O	3.153

C=CC(CO)SC#N:

bond	radicals formed	bond dissociation enthalpy (eV)
C-H	[CH]=CC(CO)SC#N + hydrogen atom ([H])	4.864
C-H	C=[C]C(CO)SC#N + hydrogen atom ([H])	4.776
O-H	C=CC(C[O])SC#N + hydrogen atom ([H])	4.643
C-S	C=CC([S])CO + [C]#N	4.429
C-C	vinyl radical ([CH]=C) + N#CS[CH]CO	4.234
C-O	[CH2]C(C=C)SC#N + hydroxyl radical ([OH])	4.091
C-H	C=CC([CH]O)SC#N + hydrogen atom ([H])	4.086
C-H	C=C[C](CO)SC#N + hydrogen atom ([H])	3.661
C-C	C=C[CH]SC#N + [CH2]O	3.138
C-S	C=C[CH]CO + N#C[S]	2.555

CCOC(=O)COC:

bond	radicals formed	bond dissociation enthalpy (eV)
C-H	[CH2]COC(=O)COC + hydrogen atom ([H])	4.461
C-O	CC[O] + COC[C]=O	4.301
C-H	C[CH]OC(=O)COC + hydrogen atom ([H])	4.247
C-H	[CH2]OCC(=O)OCC + hydrogen atom ([H])	4.217
C-O	ethyl radical ([CH2]C) + COCC([O])=O	3.927
C-C	methyl radical ([CH3]) + [CH2]OC(=O)COC	3.921
C-H	CCOC(=O)[CH]OC + hydrogen atom ([H])	3.819
C-C	CCO[C]=O + [CH2]OC	3.787
C-O	CCOC(=O)C[O] + methyl radical ([CH3])	3.691
C-O	[CH2]C(=O)OCC + methoxy radical (C[O])	3.437

O=Cc1ccc(O)cn1:

bond	radicals formed	bond dissociation enthalpy (eV)
C-H	O=Cc1[c]cc(O)cn1 + hydrogen atom ([H])	4.984
C-H	O=Cc1c[c]c(O)cn1 + hydrogen atom ([H])	4.907
C-O	O=Cc1cc[c]cn1 + hydroxyl radical ([OH])	4.876
C-H	O=Cc1ccc(O)[c]n1 + hydrogen atom ([H])	4.633
C-C	formyl radical ([CH]=O) + Oc1cc[c]nc1	4.160
C-H	O=[C]c1ccc(O)cn1 + hydrogen atom ([H])	4.042
O-H	[O]c1ccc(C=O)nc1 + hydrogen atom ([H])	3.877

FC(F)N1CCCC1:

bond	radicals formed	bond dissociation enthalpy (eV)
C-F	fluorine atom ([F]) + F[CH]N1CCCC1	5.212
C-H	F[C](F)N1CCCC1 + hydrogen atom ([H])	4.327
C-H	FC(F)N1C[CH]CC1 + hydrogen atom ([H])	4.228
C-H	FC(F)N1[CH]CCC1 + hydrogen atom ([H])	4.000
C-N	F[CH]F + C1CC[N]C1	3.896

CC(C)(C)c1cnc(C2CC2)cn1:

bond	radicals formed	bond dissociation enthalpy (eV)
C-C	CC(C)(C)c1cn[c]cn1 + [CH]1CC1	4.824
C-H	CC(C)(C)c1cnc(C2[CH]C2)cn1 + hydrogen atom ([H])	4.798
C-H	CC(C)(C)c1cnc(C2CC2)[c]n1 + hydrogen atom ([H])	4.604
C-H	CC(C)(C)c1[c]nc(C2CC2)cn1 + hydrogen atom ([H])	4.588
C-H	[CH2]C(C)(C)c1cnc(C2CC2)cn1 + hydrogen atom ([H])	4.453
C-H	CC(C)(C)c1cnc([C]2CC2)cn1 + hydrogen atom ([H])	4.374
C-C	tert-butyl radical (C[C](C)C) + [c]1cnc(C2CC2)cn1	4.200
C-C	methyl radical ([CH3]) + C[C](C)c1cnc(C2CC2)cn1	3.274